## Computed enthalpies of isomers (gas phase, 298.15 K)

### C14H21NOSi (±1.1 kJ/mol)

| isomer | relative enthalpy (kJ/mol) |
| --- | --- |
| C=C[C@@H](N/C=C\Oc1ccccc1)[Si](C)(C)C | 0 |
| C=C[C@@H](N/C=C/Oc1ccccc1)[Si](C)(C)C | 8 |

### C11H7F3OS (±3 kJ/mol)

| isomer | relative enthalpy (kJ/mol) |
| --- | --- |
| FC(F)(F)c1ccc(-c2ccc(S)o2)cc1 | 22 |
| Oc1ccc(-c2ccc(C(F)(F)F)cc2)s1 | 0 |

### C10H18O4S (±3 kJ/mol)

| isomer | relative enthalpy (kJ/mol) |
| --- | --- |
| O=S(=O)([C@@H]1CCCCO1)[C@@H]1CCCCO1 | 156 |
| C[C@@H](CS(C)(=O)=O)OC(=O)CC1CCC1 | 124 |
| CC[C@@H]1C[C@@H](C(=O)O)CC[C@H]1S(C)(=O)=O | 0 |
| COC(=O)[C@@H]1CCCC[C@@H](S(C)(=O)=O)C1 | 57 |

### C10H20BrOPS (±1 kJ/mol)

| isomer | relative enthalpy (kJ/mol) |
| --- | --- |
| CO[C@@H]1[C@@H](Br)[C@@H](P(C)C)[C@H](C)[C@@H]1SC | 11 |
| CO[C@@H]1[C@@H](Br)[C@H](P(C)C)[C@@H](C)[C@H]1SC | 5 |
| CO[C@@H]1[C@@H](Br)[C@H](P(C)C)[C@@H](C)[C@@H]1SC | 0 |
| CO[C@@H]1[C@@H](Br)[C@H](P(C)C)[C@H](C)[C@@H]1SC | 14 |